Reaction enthalpies from bond strengths (computed, isolated molecules, 298.15 K, bond dissociation enthalpies in kJ/mol, from a machine-learned potential, ±1.9 kJ/mol)

C=NOC(=O)CO + Br (hydrogen bromide) -> O=C(Br)CO + C=NO: ΔH 30.5 kJ/mol
  broken: C-O in C=NOC(=O)CO 308.4, Br-H in Br (hydrogen bromide) 364.7
  formed: C-Br in O=C(Br)CO 291.8, O-H in C=NO 350.8

C#CCCS + N (ammonia) -> C#CCC(N)S + [H][H] (hydrogen): ΔH 59.7 kJ/mol
  broken: C-H in C#CCCS 395.5, N-H in N (ammonia) 448.6
  formed: C-N in C#CCC(N)S 349.0, H-H in [H][H] (hydrogen) 435.4

NNc1cc[nH]c1 + O (water) -> ONc1cc[nH]c1 + N (ammonia): ΔH 62.8 kJ/mol
  broken: N-N in NNc1cc[nH]c1 207.5, O-H in O (water) 496.4
  formed: N-O in ONc1cc[nH]c1 192.5, N-H in N (ammonia) 448.6